Vibrations of CCOCO[C@H]1C[C@@H](N)[C@]1(/C=N/O)C(C)=O, C10H18N2O4 (calculated, gas phase, harmonic):

Harmonic vibrations (cm^-1): 13, 35, 45, 55, 66, 86, 94, 106, 122, 141, 174, 182, 185, 233, 261, 265, 306, 329, 354, 388, 393, 419, 444, 451, 481, 531, 598, 617, 629, 708, 771, 821, 850, 862, 870, 927, 945, 952, 963, 1002, 1022, 1046, 1052, 1072, 1094, 1107, 1134, 1140, 1156, 1182, 1190, 1205, 1218, 1243, 1247, 1258, 1290, 1304, 1307, 1331, 1357, 1388, 1390, 1401, 1422, 1436, 1441, 1451, 1473, 1489, 1492, 1494, 1509, 1517, 1536, 1653, 1699, 1769, 2990, 3005, 3035, 3042, 3049, 3057, 3059, 3071, 3097, 3124, 3129, 3135, 3139, 3153, 3166, 3492, 3579, 3844
Zero-point energy: 750 kJ/mol
Entropy at 298.15 K (vibrations below 60 cm^-1 counted as 60): 584.2 J/(mol K)
Rotational constants (GHz): 0.761, 0.301, 0.295